**Calculated deprotonation enthalpies (gas phase, 298.15 K, machine-learned potential, ±0.02 eV)**

C=CC1CCCC(S)C1

ion formed	atom	deprotonation enthalpy (eV)
C=CC1CCCC([S-])C1	S	15.212

CC1CCCC(C=O)C1

ion formed	atom	deprotonation enthalpy (eV)
CC1CCC[C-](C=O)C1	C	15.744

CC1CCCC(CN)C1

ion formed	atom	deprotonation enthalpy (eV)
CC1CCCC(C[NH-])C1	N	17.144

CC1CCCC(CO)C1

ion formed	atom	deprotonation enthalpy (eV)
CC1CCCC(C[O-])C1	O	16.237

CCC1CCCC(N)C1

ion formed	atom	deprotonation enthalpy (eV)
CCC1CCCC([NH-])C1	N	17.094

COC1CCCC(S)C1

ion formed	atom	deprotonation enthalpy (eV)
COC1CCCC([S-])C1	S	15.191